# Bonds broken and formed, computed (gas phase, 298.15 K, bond dissociation enthalpies in kJ/mol, ±2 kJ/mol)

CC(=O)NCNC(=O)CS + N (ammonia) -> NCNC(=O)CS + CC(N)=O (acetamide)
Broken: C-N in CC(=O)NCNC(=O)CS 388.8, N-H in N (ammonia) 448.6
Formed: C-N in NCNC(=O)CS 346.3, N-H in CC(N)=O (acetamide) 466.9
ΔH = 837.4 - 813.2 = 24.2 kJ/mol